Bond dissociation enthalpy by substituent (computed, gas phase, 298.15 K, ±2 kJ/mol)

{"substituent": "ethyl", "molecule": "CCNC(=O)NCCO", "product": "CC[N]C(=O)NCCO + [H]", "bond_dissociation_enthalpy_kj_per_mol": 425}
{"substituent": "methoxymethyl", "molecule": "COCNC(=O)NCCO", "product": "COC[N]C(=O)NCCO + [H]", "bond_dissociation_enthalpy_kj_per_mol": 432}
{"substituent": "2-oxopropyl", "molecule": "CC(=O)CNC(=O)NCCO", "product": "CC(=O)C[N]C(=O)NCCO + [H]", "bond_dissociation_enthalpy_kj_per_mol": 433}
{"substituent": "carboxymethyl", "molecule": "O=C(O)CNC(=O)NCCO", "product": "O=C(O)C[N]C(=O)NCCO + [H]", "bond_dissociation_enthalpy_kj_per_mol": 434}
{"substituent": "chloromethyl", "molecule": "O=C(NCCl)NCCO", "product": "O=C([N]CCl)NCCO + [H]", "bond_dissociation_enthalpy_kj_per_mol": 440}
{"substituent": "H", "molecule": "NC(=O)NCCO", "product": "[NH]C(=O)NCCO + [H]", "bond_dissociation_enthalpy_kj_per_mol": 453}
{"substituent": "carboxy", "molecule": "O=C(O)NC(=O)NCCO", "product": "O=C(O)[N]C(=O)NCCO + [H]", "bond_dissociation_enthalpy_kj_per_mol": 488}
{"substituent": "acetyl", "molecule": "CC(=O)NC(=O)NCCO", "product": "CC(=O)[N]C(=O)NCCO + [H]", "bond_dissociation_enthalpy_kj_per_mol": 488}